Calculated tautomers (isolated molecules, 298.15 K, machine-learned potential, ±0.02 eV)

tautomer A: tautomer B | ΔH (A to B) (eV) | ΔG (A to B) (eV)
- CC(=O)C(O)C(=O)OCC(C)(C)C: CC(=O)C(=O)C(O)OCC(C)(C)C | 0.761 | 0.729
- CC(=O)C(O)C(=O)OCC(C)(C)C: CC(=O)C(O)=C(O)OCC(C)(C)C | 0.456 | 0.447
- CC(=O)C(O)C(=O)OCC(C)(C)C: C=C(O)C(=O)C(O)OCC(C)(C)C | 0.939 | 0.958
- CC(=O)C(O)C(=O)OCC(C)(C)C: C=C(O)C(O)C(=O)OCC(C)(C)C | 0.426 | 0.455